# Reaction thermochemistry, calculated (gas phase, 298.15 K, ±0.6 kcal/mol)

reaction,type,reaction enthalpy (kcal/mol),Gibbs energy of reaction (kcal/mol)
CCC1COOC1 + chlorine (ClCl) -> CCC1COOC1Cl + hydrogen chloride (Cl),chlorination of a saturated carbon,-32.5,-31.9
CCC1COOC1 + methane (C) -> ethane (CC) + CC1COOC1,exchange of groups with methane,2.7,1.8
COC1COOC1 + chlorine (ClCl) -> COC1(Cl)COOC1 + hydrogen chloride (Cl),chlorination of a saturated carbon,-31.7,-30.9
COC1COOC1 + chlorine (ClCl) -> COC1COOC1Cl + hydrogen chloride (Cl),chlorination of a saturated carbon,-29.9,-29.3
COCC1COOC1 + methane (C) -> CC1COOC1 + dimethyl ether (COC),exchange of groups with methane,6.0,4.5
COCC1COOC1 + chlorine (ClCl) -> COC(Cl)C1COOC1 + hydrogen chloride (Cl),chlorination of a saturated carbon,-34.6,-33.7
CP(C)C1COOC1 + chlorine (ClCl) -> CP(C)C1(Cl)COOC1 + hydrogen chloride (Cl),chlorination of a saturated carbon,-29.6,-28.6
CP(C)C1COOC1 + chlorine (ClCl) -> CP(C)C1COOC1Cl + hydrogen chloride (Cl),chlorination of a saturated carbon,-32.6,-32.0
CSC1COOC1 + chlorine (ClCl) -> CSC1(Cl)COOC1 + hydrogen chloride (Cl),chlorination of a saturated carbon,-28.5,-27.8
CSC1COOC1 + chlorine (ClCl) -> ClCSC1COOC1 + hydrogen chloride (Cl),chlorination of a saturated carbon,-26.9,-26.5
FCC1COOC1 + chlorine (ClCl) -> FCC1COOC1Cl + hydrogen chloride (Cl),chlorination of a saturated carbon,-31.1,-30.8
FCC1COOC1 + methane (C) -> CC1COOC1 + fluoromethane (CF),exchange of groups with methane,5.5,4.3